Electron affinities of radicals (calculated, gas phase, 298.15 K, machine-learned potential, ±3 kJ/mol)

radical: anion; electron affinity (kJ/mol)
- [CH2]S(=O)(=O)c1csc(-c2ccccc2)n1: [CH2-]S(=O)(=O)c1csc(-c2ccccc2)n1; 241